Computed positions (Å) and forces (eV/Å, ±0.009), distorted molecules. Atoms in the order of the SMILES, hydrogens last

## OB(O)/C=C/[C@H]1C[C@H]1CF

Energy above the relaxed shape: 1.293 eV

atom  x (Å)   y (Å)   z (Å)   Fx (eV/Å)  Fy (eV/Å)  Fz (eV/Å)
O1    -1.837  -3.310  0.567   -0.417     0.091      1.615
B2    -1.179  -2.227  1.003   -0.182     1.319      4.263
O3    -1.366  -1.916  2.381   -1.824     -2.019     0.117
C4    -0.199  -1.274  0.281   -2.827     -4.487     -3.309
C5    0.435   -0.312  0.809   3.557      4.009      1.070
C6    1.471   0.581   0.103   -3.161     0.070      -0.448
C7    1.490   0.726   -1.388  -3.385     -0.405     1.430
C8    0.908   1.890   -0.580  5.279      0.206      0.215
C9    -0.480  2.200   -0.676  -2.352     -2.237     2.482
F10   -0.820  2.830   -1.770  -0.351     2.300      -3.139
H11   -1.661  -3.355  -0.326  0.232      -0.816     -3.164
H12   -2.044  -2.542  2.861   2.129      1.823      -1.720
H13   -0.110  -1.573  -0.789  0.532      0.719      0.508
H14   0.298   -0.070  1.854   -0.075     -0.101     0.131
H15   2.387   0.682   0.619   0.715      0.260      0.421
H16   0.730   0.175   -1.961  0.477      0.123      0.316
H17   2.411   0.752   -1.802  2.578      0.510      -1.437
H18   1.641   2.771   -0.491  -1.346     -1.281     -0.046
H19   -0.870  2.775   0.180   0.245      -0.244     -0.089
H20   -1.042  1.249   -0.765  0.173      0.163      0.785

## C#CC/C(=C/Oc1ccccc1)C1CC1

Energy above the relaxed shape: 0.680 eV

atom  x (Å)   y (Å)   z (Å)   Fx (eV/Å)  Fy (eV/Å)  Fz (eV/Å)
C1    -1.071  2.589   3.171   -0.025     -0.064     -0.018
C2    -1.438  1.485   2.854   0.026      0.065      0.015
C3    -1.879  0.150   2.459   -0.002     -0.017     0.014
C4    -1.028  -0.532  1.414   -0.011     -0.005     -0.001
C5    0.094   0.032   0.968   0.006      -0.007     0.000
O6    0.949   -0.630  0.126   -0.045     0.056      -0.013
C7    1.574   0.119   -0.837  0.188      0.256      -0.307
C8    1.082   1.338   -1.287  0.139      1.936      -1.449
C9    1.725   2.131   -2.333  4.001      -9.868     3.602
C10   2.924   1.482   -2.846  -1.643     1.870      0.037
C11   3.397   0.253   -2.393  -0.382     0.263      0.126
C12   2.728   -0.431  -1.389  -0.032     -0.011     0.040
C13   -1.516  -1.864  0.975   0.010      -0.001     0.026
C14   -1.495  -2.259  -0.470  0.006      -0.040     -0.023
C15   -2.806  -1.947  0.193   -0.012     -0.013     0.020
H16   -0.755  3.561   3.456   0.003      0.007      0.005
H17   -2.905  0.211   2.088   0.004      -0.001     0.002
H18   -1.923  -0.486  3.349   0.000      0.006      -0.013
H19   0.421   1.012   1.289   0.002      0.007      0.002
H20   0.171   1.746   -0.876  -0.115     -0.143     0.181
H21   1.389   2.965   -2.643  -2.309     5.726      -2.122
H22   3.450   2.014   -3.626  0.195      -0.126     -0.070
H23   4.293   -0.173  -2.819  -0.004     0.059      -0.037
H24   3.081   -1.383  -1.020  0.006      -0.013     0.003
H25   -1.361  -2.664  1.690   -0.003     0.007      -0.010
H26   -1.276  -3.289  -0.707  -0.002     0.027      0.009
H27   -1.108  -1.537  -1.171  0.007      0.004      -0.009
H28   -3.482  -2.759  0.412   0.003      -0.003     -0.001
H29   -3.282  -1.014  -0.071  -0.006     0.021      -0.010

## NC[C@H](O)CCc1ccccc1

Energy above the relaxed shape: 8.300 eV

atom  x (Å)   y (Å)   z (Å)   Fx (eV/Å)  Fy (eV/Å)  Fz (eV/Å)
N1    2.662   -0.967  2.561   -7.516     2.775      -15.010
C2    1.366   0.056   2.508   2.191      -7.666     4.474
C3    0.957   0.212   1.198   0.711      3.572      -5.304
O4    2.084   0.945   0.519   -0.077     -0.945     0.238
C5    -0.233  1.285   1.133   0.607      -12.286    1.179
C6    -0.460  1.601   -0.127  -4.384     4.352      -7.911
C7    -0.936  0.642   -1.118  -6.676     -0.858     3.251
C8    -2.205  -0.031  -1.295  -5.478     4.828      4.304
C9    -2.687  -1.034  -2.158  0.925      4.572      4.895
C10   -1.653  -1.501  -2.801  -1.226     -5.069     -6.228
C11   -0.422  -1.004  -2.794  -0.543     1.363      2.728
C12   -0.171  -0.040  -1.812  12.372     -2.513     -6.129
H13   2.997   -1.098  3.304   5.888      -1.691     14.133
H14   2.417   -1.894  2.201   -0.183     0.671      -0.042
H15   1.684   0.648   3.308   -0.018     2.518      0.026
H16   0.592   -0.588  2.948   -0.277     0.249      0.407
H17   0.819   -0.719  0.482   -0.295     1.515      2.221
H18   2.882   0.412   0.745   -0.845     0.525      -0.088
H19   -1.134  0.761   1.425   -0.207     -0.359     0.954
H20   -0.108  2.006   1.683   1.860      7.373      5.962
H21   -1.325  2.278   -0.132  0.014      0.676      0.166
H22   0.277   2.168   -0.604  1.516      0.726      -0.628
H23   -3.065  0.579   -0.593  1.860      -1.861     -1.794
H24   -3.687  -1.310  -2.144  -1.355     -0.623     -0.191
H25   -2.053  -2.247  -3.561  1.626      0.359      0.515
H26   0.318   -1.386  -3.355  2.437      -1.164     -1.795
H27   1.034   0.304   -1.742  -2.924     -1.040     -0.335

## COc1ccc(-c2cc(P(C)C)[nH]n2)cc1

Energy above the relaxed shape: 1.729 eV

atom  x (Å)   y (Å)   z (Å)   Fx (eV/Å)  Fy (eV/Å)  Fz (eV/Å)
C1    -5.716  1.855   0.625   0.632      -1.000     1.257
O2    -4.542  2.242   -0.009  -0.869     1.398      -1.026
C3    -3.487  1.467   0.116   2.811      2.294      -2.871
C4    -3.414  0.352   0.826   2.670      -2.996     0.712
C5    -2.156  -0.404  0.819   -2.623     0.410      1.390
C6    -1.043  0.029   0.206   1.506      -1.566     0.387
C7    0.241   -0.782  0.278   -0.322     3.894      -2.512
C8    1.497   -0.404  -0.347  0.098      -3.208     1.950
C9    2.371   -1.508  -0.040  -4.332     1.792      0.669
P10   4.055   -1.817  -0.203  2.040      -0.198     -2.309
C11   4.247   -1.207  -2.034  -3.885     -1.860     0.978
C12   4.837   -0.390  0.618   -1.701     1.180      -1.191
N13   1.532   -2.360  0.654   1.092      0.322      -0.482
N14   0.295   -1.941  0.822   -0.388     -1.554     1.073
C15   -1.153  1.201   -0.499  2.753      2.554      -3.523
C16   -2.297  1.940   -0.673  -1.521     -3.130     3.382
H17   -6.033  0.847   0.329   -0.173     0.347      -0.194
H18   -5.495  1.827   1.691   -0.298     -0.146     0.329
H19   -6.434  2.616   0.472   -0.773     0.486      -0.479
H20   -4.210  -0.049  1.392   -0.704     -0.219     0.403
H21   -2.102  -1.285  1.429   -0.118     -0.378     0.072
H22   1.780   0.470   -0.836  0.195      1.166      -0.666
H23   3.899   -0.168  -2.160  -0.032     -0.637     -0.093
H24   5.226   -1.312  -2.241  3.449      -0.008     -0.779
H25   3.719   -2.010  -2.700  0.577      1.829      1.116
H26   5.868   -0.425  0.400   1.250      0.007      -0.194
H27   4.682   -0.576  1.647   -0.067     0.351      1.230
H28   4.407   0.606   0.264   0.510      -1.277     0.680
H29   1.763   -3.222  1.076   0.495      -0.804     0.212
H30   -0.198  1.540   -1.137  -2.152     -0.606     1.563
H31   -2.346  2.829   -1.192  -0.117     1.559      -1.084

## CC(=O)O/C=C\C=N\[SiH3]

Energy above the relaxed shape: 5.542 eV

atom  x (Å)   y (Å)   z (Å)   Fx (eV/Å)  Fy (eV/Å)  Fz (eV/Å)
C1    -1.954  2.682   -0.982  -1.434     -3.723     -1.512
C2    -1.164  2.354   0.228   1.083      11.978     0.336
O3    -0.800  3.369   0.885   -1.684     -1.093     0.850
O4    -0.460  1.396   0.227   4.983      -11.439    -1.095
C5    0.618   0.973   1.174   -6.740     11.931     -1.065
C6    1.006   -0.144  1.398   2.367      -9.596     -3.301
C7    0.916   -1.214  0.324   3.242      -5.113     2.487
N8    1.665   -2.417  0.437   -3.756     3.464      -1.208
Si9   1.169   -3.835  -0.790  -7.270     4.137      6.342
H10   -2.791  1.995   -0.774  -0.392     -0.160     -1.144
H11   -1.474  2.364   -2.017  -0.875     0.782      2.421
H12   -2.439  3.621   -0.952  0.376      1.150      0.013
H13   0.639   1.848   1.777   0.913      0.355      0.747
H14   1.685   -0.207  2.149   1.831      -0.743     2.049
H15   0.235   -1.072  -0.477  -0.652     0.292      -0.645
H16   0.580   -4.887  0.184   0.288      0.701      -1.098
H17   2.282   -4.102  -1.172  8.104      -2.528     -3.522
H18   0.246   -3.118  -1.654  -0.384     -0.398     -0.657

## CP(C)CC(=S)CC(=O)O

Energy above the relaxed shape: 1.289 eV

atom  x (Å)   y (Å)   z (Å)   Fx (eV/Å)  Fy (eV/Å)  Fz (eV/Å)
C1    -1.887  1.541   1.346   -1.558     -2.395     4.941
P2    -1.378  0.037   0.459   0.340      -0.245     0.444
C3    -1.379  -1.177  1.847   -4.381     -1.443     -1.327
C4    0.452   0.404   0.527   -0.343     -0.492     -0.434
C5    1.146   -0.756  -0.083  1.203      0.317      -0.359
S6    2.062   -1.876  0.687   -0.607     0.469      -0.040
C7    1.037   -0.799  -1.581  1.636      -2.534     -0.042
C8    1.685   0.256   -2.332  3.389      3.932      -1.647
O9    2.201   1.305   -1.890  -1.609     -2.684     -0.878
O10   1.796   -0.003  -3.723  0.887      2.450      1.214
H11   -1.319  1.695   2.357   -0.699     -0.424     -1.736
H12   -2.988  1.484   1.703   1.596      -0.212     -0.749
H13   -1.825  2.414   0.857   0.467      2.917      -2.228
H14   -1.086  -2.201  1.562   0.574      0.713      0.146
H15   -1.022  -0.809  2.754   1.099      0.419      1.364
H16   -2.539  -1.386  2.053   2.124      0.626      -0.348
H17   0.577   1.307   -0.073  0.313      -0.063     0.059
H18   0.757   0.536   1.547   0.111      0.237      0.481
H19   0.051   -0.727  -1.873  -2.570     -0.104     -0.544
H20   1.425   -1.779  -1.991  -0.439     1.017      0.512
H21   2.302   0.844   -4.079  -1.533     -2.500     1.171